## Conformers, calculated (isolated molecules, atoms numbered as in the SMILES, hydrogens last, ±0.4 kJ/mol)

### C=C(/C=C/C1CC1)c1ccco1

| conformer | shape | energy above the lowest (kJ/mol) |
| --- | --- | --- |
| 1 | C1-C2-C3-C4 39°; C3-C4-C5-C6 18°; C1-C2-C8-C9 -172° | 0.00 |
| 2 | C1-C2-C3-C4 -160°; C3-C4-C5-C6 -21°; C1-C2-C8-C9 -153° | 0.72 |
| 3 | C1-C2-C3-C4 40°; C3-C4-C5-C6 -93°; C1-C2-C8-C9 -175° | 1.38 |
| 4 | C1-C2-C3-C4 -162°; C3-C4-C5-C6 -29°; C1-C2-C8-C9 -150° | 2.38 |

### C=C(/C=C\C1CC1)c1ccco1

| conformer | shape | energy above the lowest (kJ/mol) |
| --- | --- | --- |
| 1 | C1-C2-C3-C4 -47°; C3-C4-C5-C6 -154°; C1-C2-C8-C9 175° | 0.00 |
| 2 | C1-C2-C3-C4 -128°; C3-C4-C5-C6 150°; C1-C2-C8-C9 -169° | 3.00 |
| 3 | C1-C2-C3-C4 -154°; C3-C4-C5-C6 151°; C1-C2-C8-C9 44° | 6.24 |
| 4 | C1-C2-C3-C4 45°; C3-C4-C5-C6 154°; C1-C2-C8-C9 16° | 7.53 |
| 5 | C1-C2-C3-C4 -45°; C3-C4-C5-C6 -46°; C1-C2-C8-C9 172° | 8.59 |

### C=C(/C=C\C1CCC1)C(=O)OC

| conformer | shape | energy above the lowest (kJ/mol) |
| --- | --- | --- |
| 1 | C1-C2-C3-C4 40°; C3-C4-C5-C6 -111°; C1-C2-C9-O10 173°; C2-C9-O11-C12 180° | 0.00 |
| 2 | C1-C2-C3-C4 42°; C3-C4-C5-C6 -111°; C1-C2-C9-O10 -4°; C2-C9-O11-C12 180° | 0.24 |
| 3 | C1-C2-C3-C4 -39°; C3-C4-C5-C6 111°; C1-C2-C9-O10 -171°; C2-C9-O11-C12 -179° | 4.42 |
| 4 | C1-C2-C3-C4 -41°; C3-C4-C5-C6 110°; C1-C2-C9-O10 2°; C2-C9-O11-C12 180° | 4.82 |
| 5 | C1-C2-C3-C4 -144°; C3-C4-C5-C6 136°; C1-C2-C9-O10 30°; C2-C9-O11-C12 179° | 5.36 |

### C=C(/C=C/C1CCC1)C(C)C

| conformer | shape | energy above the lowest (kJ/mol) |
| --- | --- | --- |
| 1 | C1-C2-C3-C4 176°; C3-C4-C5-C6 129°; C1-C2-C9-C10 105° | 0.00 |
| 2 | C1-C2-C3-C4 176°; C3-C4-C5-C6 -131°; C1-C2-C9-C10 -19° | 4.41 |
| 3 | C1-C2-C3-C4 38°; C3-C4-C5-C6 -128°; C1-C2-C9-C10 -124° | 8.17 |
| 4 | C1-C2-C3-C4 38°; C3-C4-C5-C6 -126°; C1-C2-C9-C10 107° | 10.11 |
| 5 | C1-C2-C3-C4 36°; C3-C4-C5-C6 62°; C1-C2-C9-C10 -124° | 16.22 |

### C=C(/C=C\C1CCC1)C(C)C

| conformer | shape | energy above the lowest (kJ/mol) |
| --- | --- | --- |
| 1 | C1-C2-C3-C4 -48°; C3-C4-C5-C6 114°; C1-C2-C9-C10 -12° | 0.00 |
| 2 | C1-C2-C3-C4 48°; C3-C4-C5-C6 -113°; C1-C2-C9-C10 115° | 0.73 |
| 3 | C1-C2-C3-C4 49°; C3-C4-C5-C6 143°; C1-C2-C9-C10 -115° | 0.94 |
| 4 | C1-C2-C3-C4 -43°; C3-C4-C5-C6 -152°; C1-C2-C9-C10 121° | 5.52 |
| 5 | C1-C2-C3-C4 47°; C3-C4-C5-C6 148°; C1-C2-C9-C10 118° | 5.68 |

### C=C(/C=C/C1CCC1)C(F)(F)F

| conformer | shape | energy above the lowest (kJ/mol) |
| --- | --- | --- |
| 1 | C1-C2-C3-C4 -179°; C3-C4-C5-C6 128°; C1-C2-C9-F10 -121° | 0.00 |
| 2 | C1-C2-C3-C4 -35°; C3-C4-C5-C6 128°; C1-C2-C9-F10 -122° | 5.70 |
| 3 | C1-C2-C3-C4 2°; C3-C4-C5-C6 128°; C1-C2-C9-F10 0° | 7.63 |
| 4 | C1-C2-C3-C4 -180°; C3-C4-C5-C6 52°; C1-C2-C9-F10 120° | 8.74 |
| 5 | C1-C2-C3-C4 33°; C3-C4-C5-C6 59°; C1-C2-C9-F10 121° | 13.71 |